Calculated positions (Å) and forces (eV/Å, ±0.009), one bond to hydrogen stretched or pressed. Atoms in the order of the SMILES, hydrogens last

molecule,bond,relaxed length (Å),length (Å),"force on H, away from its neighbour (eV/Å)",energy above the relaxed shape (eV)
C=C/C=N/CC1CC1,C8–H19,1.081,0.994,3.905,0.156
CN(C)[C@H]1C(=O)NC(=O)[C@@H]1C(=O)O,C1–H14,1.090,1.417,-4.465,0.987

**C=C/C=N/CC1CC1**

atom,x (Å),y (Å),z (Å),Fx (eV/Å),Fy (eV/Å),Fz (eV/Å)
C1,-0.040,0.703,-3.768,-0.003,-0.008,0.007
C2,0.557,0.011,-2.793,0.012,-0.008,-0.014
C3,0.499,0.429,-1.399,-0.016,0.017,0.007
N4,1.072,-0.238,-0.479,0.026,-0.012,0.012
C5,0.929,0.254,0.879,-0.038,-0.040,-0.005
C6,0.184,-0.750,1.718,0.046,-0.045,0.030
C7,-0.569,-0.270,2.923,0.022,-0.036,0.005
C8,-1.314,-0.730,1.697,1.638,-2.621,2.105
H9,-0.595,1.605,-3.549,-0.003,0.013,0.001
H10,0.008,0.386,-4.798,0.001,-0.003,-0.011
H11,1.114,-0.894,-2.998,-0.002,0.001,-0.002
H12,-0.061,1.348,-1.182,-0.003,0.007,-0.003
H13,1.931,0.403,1.286,0.005,0.005,0.005
H14,0.400,1.216,0.913,-0.004,0.023,-0.002
H15,0.655,-1.721,1.786,-0.002,0.020,0.008
H16,-0.588,-0.903,3.796,0.009,-0.006,0.011
H17,-0.555,0.790,3.132,-0.008,0.004,-0.008
H18,-1.840,-1.670,1.744,0.025,-0.060,0.042
H19,-1.751,-0.032,1.140,-1.706,2.748,-2.188

**CN(C)[C@H]1C(=O)NC(=O)[C@@H]1C(=O)O**

atom,x (Å),y (Å),z (Å),Fx (eV/Å),Fy (eV/Å),Fz (eV/Å)
C1,1.567,-1.508,0.128,-1.373,0.005,3.138
N2,1.281,-0.210,-0.467,-0.126,-0.165,0.399
C3,1.852,-0.118,-1.806,0.077,-0.063,-0.013
C4,-0.118,0.143,-0.434,-0.096,0.020,0.012
C5,-1.105,-0.948,-0.866,0.017,0.008,0.063
O6,-1.010,-1.697,-1.803,0.016,-0.022,-0.038
N7,-2.163,-0.923,0.029,-0.037,0.001,-0.002
C8,-2.018,-0.031,1.075,0.064,-0.004,-0.040
O9,-2.840,0.199,1.918,-0.036,0.001,0.027
C10,-0.615,0.565,0.950,-0.014,0.086,-0.004
C11,-0.660,2.062,1.139,0.000,-0.065,0.013
O12,-0.851,2.854,0.255,-0.009,0.050,-0.040
O13,-0.477,2.403,2.420,0.004,-0.005,0.010
H14,1.014,-1.586,1.430,1.774,0.158,-4.095
H15,2.645,-1.621,0.221,-0.089,0.012,0.275
H16,1.179,-2.343,-0.469,-0.188,-0.012,0.299
H17,2.930,-0.255,-1.734,0.003,0.002,-0.009
H18,1.446,-0.866,-2.493,-0.007,-0.004,-0.016
H19,1.661,0.875,-2.210,-0.002,-0.017,0.031
H20,-0.278,0.983,-1.115,0.007,-0.003,0.008
H21,-2.990,-1.489,-0.082,0.021,0.008,-0.002
H22,-0.008,0.129,1.742,0.000,0.001,-0.010
H23,-0.570,3.363,2.471,-0.004,0.009,-0.003